Reaction enthalpies from bond strengths, calculated (isolated molecules, 298.15 K, bond dissociation enthalpies in kcal/mol, ±0.5 kcal/mol)

CC(C)C1=NCCO1 + Cl → CCl + CCC1=NCCO1; broken C-C in CC(C)C1=NCCO1 80.1, Cl-H in Cl 103.0; formed C-Cl in CCl 83.6, C-H in CCC1=NCCO1 90.6; ΔH 183.1 - 174.2 = 8.9 kcal/mol

CC1=NCCO1 + BrBr → BrC1=NCCO1 + CBr; broken C-C in CC1=NCCO1 109.6, Br-Br in BrBr 46.0; formed C-Br in BrC1=NCCO1 81.3, C-Br in CBr 70.2; ΔH 155.6 - 151.5 = 4.1 kcal/mol